**Calculated bond dissociation enthalpies (isolated molecules, 298.15 K, some bonds left out, ±2 kJ/mol)**

Sc1cc(S)[nH]n1:

bond: radicals formed, bond dissociation enthalpy (kJ/mol)
C-H: Sc1[c]c(S)[nH]n1 + [H], 509.4
C-S: Sc1c[c][nH]n1 + [SH], 394.0
N-H: SC1=CC(S)=N[N]1 + [H], 389.6
C-S: [SH] + Sc1c[c]n[nH]1, 384.2
S-H: [S]c1cc(S)[nH]n1 + [H], 339.3
S-H: [S]c1cc(S)n[nH]1 + [H], 318.3

CCc1cccnc1Cc1ccccc1:

C-H: CCc1c[c]cnc1Cc1ccccc1 + [H], 473.2
C-H: CCc1cccnc1Cc1cc[c]cc1 + [H], 472.2
C-H: CCc1cccnc1Cc1[c]cccc1 + [H], 470.7
C-H: CCc1cccnc1Cc1c[c]ccc1 + [H], 470.5
C-H: CCc1[c]ccnc1Cc1ccccc1 + [H], 467.3
C-H: CCc1cc[c]nc1Cc1ccccc1 + [H], 448.8
C-C: [CH2]C + [c]1cccnc1Cc1ccccc1, 431.0
C-H: [CH2]Cc1cccnc1Cc1ccccc1 + [H], 425.3
C-C: [CH2]c1ncccc1CC + [c]1ccccc1, 387.8
C-H: C[CH]c1cccnc1Cc1ccccc1 + [H], 368.3
C-C: CCc1[c]nccc1 + [CH2]c1ccccc1, 365.0
C-H: CCc1cccnc1[CH]c1ccccc1 + [H], 348.8
C-C: [CH3] + [CH2]c1cccnc1Cc1ccccc1, 327.5

FC(F)(F)CO[SiH3]:

C-F: [F] + F[C](F)CO[SiH3], 532.5
O-Si: [O]CC(F)(F)F + [SiH3], 473.5
C-H: FC(F)(F)[CH]O[SiH3] + [H], 406.7
C-O: [CH2]C(F)(F)F + [O][SiH3], 401.5
C-C: F[C](F)F + [CH2]O[SiH3], 399.9
Si-H: FC(F)(F)CO[SiH2] + [H], 389.2

Cc1c(Cl)cccc1Cc1ccccc1:

C-H: Cc1c(Cl)[c]ccc1Cc1ccccc1 + [H], 478.3
C-H: Cc1c(Cl)c[c]cc1Cc1ccccc1 + [H], 472.9
C-H: Cc1c(Cl)cccc1Cc1cc[c]cc1 + [H], 472.5
C-H: Cc1c(Cc2ccccc2)[c]ccc1Cl + [H], 472.4
C-H: Cc1c(Cl)cccc1Cc1c[c]ccc1 + [H], 470.4
C-H: Cc1c(Cl)cccc1Cc1[c]cccc1 + [H], 470.4
C-C: [CH3] + Clc1[c]c(Cc2ccccc2)ccc1, 439.2
C-Cl: Cc1[c]cccc1Cc1ccccc1 + [Cl], 403.2
C-C: Cc1[c]cccc1Cl + [CH2]c1ccccc1, 376.4
C-H: [CH2]c1c(Cl)cccc1Cc1ccccc1 + [H], 374.9
C-H: Cc1c(Cl)cccc1[CH]c1ccccc1 + [H], 352.3

CCc1cnccc1SC:

C-H: CCc1cnc[c]c1SC + [H], 469.1
C-H: CCc1cn[c]cc1SC + [H], 448.6
C-H: CCc1[c]nccc1SC + [H], 448.2
C-C: [CH2]C + CSc1[c]cncc1, 430.6
C-H: [CH2]Cc1cnccc1SC + [H], 427.2
C-H: [CH2]Sc1ccncc1CC + [H], 396.8
C-H: C[CH]c1cnccc1SC + [H], 376.7
C-S: CCc1[c]ccnc1 + C[S], 364.0
C-C: [CH3] + [CH2]c1cnccc1SC, 325.0
C-S: CCc1cnccc1[S] + [CH3], 296.0

CC(C)C(N)(O)CCCO:

O-H: CC(C)C(N)(O)CCC[O] + [H], 446.4
O-H: CC(C)C(N)([O])CCCO + [H], 434.0
N-H: CC(C)C([NH])(O)CCCO + [H], 427.9
C-H: [CH2]C(C)C(N)(O)CCCO + [H], 424.2
C-H: CC(C)C(N)(O)[CH]CCO + [H], 413.8
C-H: CC(C)C(N)(O)C[CH]CO + [H], 411.5
C-H: C[C](C)C(N)(O)CCCO + [H], 407.2
C-O: [CH2]CCC(N)(O)C(C)C + [OH], 404.1
C-O: CC(C)[C](N)CCCO + [OH], 398.4
C-H: CC(C)C(N)(O)CC[CH]O + [H], 389.6
C-C: [CH2]C(N)(O)C(C)C + [CH2]CO, 382.5
C-N: CC(C)[C](O)CCCO + [NH2], 369.4
C-C: [CH2]CC(N)(O)C(C)C + [CH2]O, 367.3
C-C: CC(C)[C](N)O + [CH2]CCO, 362.4
C-C: [CH3] + C[CH]C(N)(O)CCCO, 361.1
C-C: C[CH]C + N[C](O)CCCO, 341.8

CP(C)C1C(=O)NC1c1ccc(C#N)cc1:

C-C: CP(C)C1C(=O)NC1c1cc[c]cc1 + [C]#N, 559.6
C-H: CP(C)C1C(=O)NC1c1c[c]c(C#N)cc1 + [H], 478.9
C-H: CP(C)C1C(=O)NC1c1[c]cc(C#N)cc1 + [H], 477.1
N-H: CP(C)C1C(=O)[N]C1c1ccc(C#N)cc1 + [H], 441.2
C-C: CP(C)C1[CH]NC1=O + N#Cc1cc[c]cc1, 431.0
C-H: [CH2]P(C)C1C(=O)NC1c1ccc(C#N)cc1 + [H], 413.6
C-H: CP(C)[C]1C(=O)NC1c1ccc(C#N)cc1 + [H], 391.9
C-H: CP(C)C1[C](c2ccc(C#N)cc2)NC1=O + [H], 348.6
C-P: C[P]C + N#Cc1ccc(C2[CH]C(=O)N2)cc1, 320.1
C-P: [CH3] + C[P]C1C(=O)NC1c1ccc(C#N)cc1, 315.3

N=C=NCc1cccs1:

C-H: N=C=NCc1cc[c]s1 + [H], 492.5
C-H: N=C=NCc1c[c]cs1 + [H], 486.6
C-H: N=C=NCc1[c]ccs1 + [H], 484.0
C-C: [CH2]N=C=N + [c]1cccs1, 419.5
N-H: [N]=C=NCc1cccs1 + [H], 373.8
C-H: N=C=N[CH]c1cccs1 + [H], 334.7
C-N: [N]=C=N + [CH2]c1cccs1, 247.7